Computed isomers (isolated molecules, 298.15 K, from a machine-learned potential, ±0.012 eV)

C12H25F2N3O2:

isomer                                                          enthalpy above the lowest of these (eV)
CCN([C@@H]1[C@@H](NC)[C@H](C)[C@@H](C(F)F)O[C@H]1N)[C@H](C)O    0.000
CCN([C@@H]1[C@@H](NC)[C@@H](C)[C@@H](C(F)F)O[C@H]1N)[C@@H](C)O  0.168
CCN([C@@H]1[C@@H](NC)[C@@H](C)[C@@H](C(F)F)O[C@@H]1N)[C@H](C)O  0.189
CCN([C@@H]1[C@@H](NC)[C@@H](C)[C@H](C(F)F)O[C@@H]1N)[C@H](C)O   0.342

C14H20ClN:

isomer                          enthalpy above the lowest of these (eV)
CN(/C=C/c1ccc(Cl)cc1)CC(C)(C)C  0.000
CN(/C=C\c1ccc(Cl)cc1)CC(C)(C)C  0.144